**Computed enthalpies of isomers (gas phase, 298.15 K)**

**C15H22F2N4O (±0.3 kcal/mol)**

| isomer | ΔH relative to the lowest isomer listed (kcal/mol) |
| --- | --- |
| CC(=O)N[C@H]1CCc2cnn([C@H](C)[C@H]3C[C@@H]3C(N)(F)F)c2C1 | 0.0 |
| CC(=O)N[C@H]1CCc2cnn([C@H](C)[C@@H]3C[C@@H]3C(N)(F)F)c2C1 | 1.5 |
| CC(=O)N[C@H]1CCc2cnn([C@H](C)[C@@H]3C[C@H]3C(N)(F)F)c2C1 | 3.1 |
| CC(=O)N[C@H]1CCc2cnn([C@H](C)[C@H]3C[C@H]3C(N)(F)F)c2C1 | 4.7 |

**C3H6BrN (±0.15 kcal/mol)**

| isomer | ΔH relative to the lowest isomer listed (kcal/mol) |
| --- | --- |
| N[C@H]1C[C@@H]1Br | 0.0 |
| N[C@H]1C[C@H]1Br | 1.4 |

**C9H9N3O2 (±0.6 kcal/mol)**

| isomer | ΔH relative to the lowest isomer listed (kcal/mol) |
| --- | --- |
| NC(=O)/C=N/C(=O)Cc1ccncc1 | 0.0 |
| COc1ccc(NC(=O)NC#N)cc1 | 5.8 |
| COc1ccc(CC(=O)N=[N+]=[N-])cc1 | 40.9 |
| O=[N+]([O-])c1ccc(C2=NNCC2)cc1 | 79.1 |
| N/N=C/C=C/c1ccc([N+](=O)[O-])cc1 | 91.8 |

**C7H8O2 (±0.19 kcal/mol)**

| isomer | ΔH relative to the lowest isomer listed (kcal/mol) |
| --- | --- |
| C#C[C@H](O)/C=C/[C@@H]1CO1 | 0.0 |
| C#C[C@H](O)/C=C/[C@H]1CO1 | 0.0 |
| C#C[C@H](O)/C=C\[C@H]1CO1 | 1.9 |
| C#C[C@H](O)/C=C\[C@@H]1CO1 | 2.0 |

**C14H17NO4S (±0.3 kcal/mol)**

| isomer | ΔH relative to the lowest isomer listed (kcal/mol) |
| --- | --- |
| C#CN1C[C@H]([C@H](O)[C@@]2(C(=O)O)CS2)[C@@](C#C)(OCC)C1 | 0.0 |
| C#CN1C[C@H]([C@H](O)[C@]2(C(=O)O)CS2)[C@@](C#C)(OCC)C1 | 0.7 |
| C#CN1C[C@H]([C@H](O)[C@@]2(C(=O)O)CS2)[C@](C#C)(OCC)C1 | 1.8 |
| C#CN1C[C@H]([C@H](O)[C@]2(C(=O)O)CS2)[C@](C#C)(OCC)C1 | 2.5 |

**C3H9N3 (±0.16 kcal/mol)**

| isomer | ΔH relative to the lowest isomer listed (kcal/mol) |
| --- | --- |
| CN(C)/C=N/N | 0.0 |
| CN(C)/C=N\N | 1.1 |